# Bonds broken and formed (calculated, gas phase, 298.15 K, bond dissociation enthalpies in kJ/mol, ±3 kJ/mol)

CC(=O)OC1CCCC(OC(C)=O)O1 + Br (hydrogen bromide) → CC(=O)Br + CC(=O)OC1CCCC(O)O1; broken C-O in CC(=O)OC1CCCC(OC(C)=O)O1 405.0, Br-H in Br (hydrogen bromide) 364.7; formed C-Br in CC(=O)Br 290.0, O-H in CC(=O)OC1CCCC(O)O1 440.0; ΔH 769.7 - 730.0 = 39.7 kJ/mol